## Calculated enthalpies of isomers of C17H22N2O2S2 (isolated molecules, 298.15 K, machine-learned potential, ±1.4 kJ/mol)

isomer: enthalpy above the lowest of these (kJ/mol)
- O=C(O)Cc1ncc2c(c1/N=C/[C@H]1CCCCC[C@H]1S)SCC2: 0.0
- O=C(O)Cc1ncc2c(c1/N=C\[C@H]1CCCCC[C@@H]1S)SCC2: 6.7
- O=C(O)Cc1ncc2c(c1/N=C/[C@H]1CCCCC[C@@H]1S)SCC2: 8.7
- O=C(O)Cc1ncc2c(c1/N=C\[C@H]1CCCCC[C@H]1S)SCC2: 18.6